Bond lengths and angles of N#CC[C@@H](Cl)Cc1ccccc1 (calculated, isolated molecules, atoms numbered as in the SMILES, hydrogens last)

bond: length (Å)
N1#C2: 1.156
C2-C3: 1.463
C3-C4: 1.526
C4-Cl5: 1.790
C4-C6: 1.525
C6-C7: 1.506
C7:C8: 1.396
C8:C9: 1.390
C9:C10: 1.391
C10:C11: 1.390
C11:C12: 1.391
C12:C7: 1.394

angle: value (degrees)
N1-C2-C3: 178.2
C2-C3-C4: 112.5
C3-C4-Cl5: 109.5
C3-C4-C6: 113.8
Cl5-C4-C6: 109.4
C4-C6-C7: 111.1
C6-C7-C8: 120.3
C6-C7-C12: 120.8
C8-C7-C12: 118.9
C7-C8-C9: 120.7
C8-C9-C10: 120.0
C9-C10-C11: 119.7
C10-C11-C12: 120.2
C11-C12-C7: 120.5